Bond strengths, calculated (isolated molecules, 298.15 K, some bonds left out, from a machine-learned potential, ±2 kJ/mol)

**COC(Nc1ccncc1)C(=O)O**

| bond | radicals formed | bond dissociation enthalpy (kJ/mol) |
| --- | --- | --- |
| C-H | COC(Nc1[c]cncc1)C(=O)O + hydrogen atom ([H]) | 477.3 |
| C-O | COC([C]=O)Nc1ccncc1 + hydroxyl radical ([OH]) | 462.1 |
| C-H | COC(Nc1c[c]ncc1)C(=O)O + hydrogen atom ([H]) | 450.0 |
| C-N | COC([NH])C(=O)O + [c]1ccncc1 | 430.1 |
| C-H | [CH2]OC(Nc1ccncc1)C(=O)O + hydrogen atom ([H]) | 411.4 |
| N-H | COC([N]c1ccncc1)C(=O)O + hydrogen atom ([H]) | 397.3 |
| C-O | methyl radical ([CH3]) + [O]C(Nc1ccncc1)C(=O)O | 358.5 |
| C-C | CO[CH]Nc1ccncc1 + O=[C]O | 353.2 |
| C-H | CO[C](Nc1ccncc1)C(=O)O + hydrogen atom ([H]) | 351.0 |
| C-N | CO[CH]C(=O)O + [NH]c1ccncc1 | 294.4 |
| C-O | methoxy radical (C[O]) + O=C(O)[CH]Nc1ccncc1 | 284.1 |

**c1nn[nH]c1C1CO1**

| bond | radicals formed | bond dissociation enthalpy (kJ/mol) |
| --- | --- | --- |
| C-H | [c]1nn[nH]c1C1CO1 + hydrogen atom ([H]) | 501.4 |
| C-C | [c]1cnn[nH]1 + [CH]1CO1 | 493.7 |
| N-H | C1=C(C2CO2)[N]N=N1 + hydrogen atom ([H]) | 439.3 |
| C-H | [CH]1OC1c1cnn[nH]1 + hydrogen atom ([H]) | 437.4 |
| C-H | c1nn[nH]c1[C]1CO1 + hydrogen atom ([H]) | 414.7 |

**CC1CCC(N(C)C)CC1**

| bond | radicals formed | bond dissociation enthalpy (kJ/mol) |
| --- | --- | --- |
| C-H | [CH2]C1CCC(N(C)C)CC1 + hydrogen atom ([H]) | 425.8 |
| C-H | CC1[CH]CC(N(C)C)CC1 + hydrogen atom ([H]) | 414.1 |
| C-H | CC1C[CH]C(N(C)C)CC1 + hydrogen atom ([H]) | 412.1 |
| C-H | C[C]1CCC(N(C)C)CC1 + hydrogen atom ([H]) | 408.2 |
| C-H | CC1CC[C](N(C)C)CC1 + hydrogen atom ([H]) | 384.4 |
| C-H | [CH2]N(C)C1CCC(C)CC1 + hydrogen atom ([H]) | 380.4 |
| C-C | methyl radical ([CH3]) + CN(C)C1CC[CH]CC1 | 373.8 |
| C-N | CC1CC[CH]CC1 + C[N]C | 323.6 |
| C-N | C[N]C1CCC(C)CC1 + methyl radical ([CH3]) | 318.7 |